## Conformers, calculated (isolated molecules, atoms numbered as in the SMILES, hydrogens last, from a machine-learned potential, ±0.1 kcal/mol)

### CO[C@H]1C[C@@H](CO)CC[C@@H]1Br

conformer: shape | relative energy (kcal/mol)
- 1: C1-O2-C3-C4 88°; C4-C5-C6-O7 -179°; C5-C6-O7-H21 68°; O2 on C3 equatorial; C6 on C5 equatorial; Br11 on C10 equatorial | 0.00
- 2: C1-O2-C3-C4 88°; C4-C5-C6-O7 -175°; C5-C6-O7-H21 -72°; O2 on C3 equatorial; C6 on C5 equatorial; Br11 on C10 equatorial | 0.10
- 3: C1-O2-C3-C4 85°; C4-C5-C6-O7 60°; C5-C6-O7-H21 74°; O2 on C3 equatorial; C6 on C5 equatorial; Br11 on C10 equatorial | 0.43
- 4: C1-O2-C3-C4 -71°; C4-C5-C6-O7 -61°; C5-C6-O7-H21 -180°; O2 on C3 equatorial; C6 on C5 equatorial; Br11 on C10 equatorial | 1.51
- 5: C1-O2-C3-C4 -74°; C4-C5-C6-O7 62°; C5-C6-O7-H21 -78°; O2 on C3 equatorial; C6 on C5 equatorial; Br11 on C10 equatorial | 1.82

### CO[C@H]1C[C@H](S)CC[C@H]1C

- 1: C1-O2-C3-C4 77°; C4-C5-S6-H18 -63°; O2 on C3 axial; S6 on C5 equatorial; C10 on C9 equatorial | 0.00
- 2: C1-O2-C3-C4 75°; C4-C5-S6-H18 -178°; O2 on C3 axial; S6 on C5 equatorial; C10 on C9 equatorial | 0.27
- 3: C1-O2-C3-C4 77°; C4-C5-S6-H18 59°; O2 on C3 axial; S6 on C5 equatorial; C10 on C9 equatorial | 0.44
- 4: C1-O2-C3-C4 169°; C4-C5-S6-H18 176°; O2 on C3 equatorial; S6 on C5 axial; C10 on C9 axial | 2.53
- 5: C1-O2-C3-C4 169°; C4-C5-S6-H18 58°; O2 on C3 equatorial; S6 on C5 axial; C10 on C9 axial | 2.57

### CO[C@H]1CC[C@H](C#N)C[C@@H]1C

- 1: C1-O2-C3-C4 78°; O2 on C3 equatorial; C7 on C6 equatorial; C11 on C10 equatorial | 0.00
- 2: C1-O2-C3-C4 -62°; O2 on C3 equatorial; C7 on C6 equatorial; C11 on C10 equatorial | 1.98
- 3: C1-O2-C3-C4 81° | 4.84
- 4: C1-O2-C3-C4 158° | 4.95
- 5: C1-O2-C3-C4 65° | 7.18

### CO[C@H]1CC[C@@H](C#N)C[C@@H]1C

- 1: C1-O2-C3-C4 76°; O2 on C3 equatorial; C7 on C6 axial; C11 on C10 equatorial | 0.00
- 2: C1-O2-C3-C4 69°; O2 on C3 axial; C7 on C6 equatorial; C11 on C10 axial | 1.07
- 3: C1-O2-C3-C4 -61°; O2 on C3 equatorial; C7 on C6 axial; C11 on C10 equatorial | 1.37
- 4: C1-O2-C3-C4 82° | 5.02
- 5: C1-O2-C3-C4 80° | 5.84

### CO[C@H]1CC[C@H](C(C)C)[C@@H](O)C1

- 1: C1-O2-C3-C4 164°; C5-C6-C7-C8 64°; C6-C10-O11-H30 67°; O2 on C3 equatorial; C7 on C6 equatorial; O11 on C10 equatorial | 0.00
- 2: C1-O2-C3-C4 166°; C5-C6-C7-C8 -81°; C6-C10-O11-H30 172°; O2 on C3 equatorial; C7 on C6 equatorial; O11 on C10 equatorial | 0.81
- 3: C1-O2-C3-C4 -59°; C5-C6-C7-C8 64°; C6-C10-O11-H30 177°; O2 on C3 equatorial; C7 on C6 equatorial; O11 on C10 equatorial | 1.73
- 4: C1-O2-C3-C4 169°; C5-C6-C7-C8 35°; C6-C10-O11-H30 71°; O2 on C3 equatorial; C7 on C6 equatorial; O11 on C10 equatorial | 2.31
- 5: C1-O2-C3-C4 161°; C5-C6-C7-C8 75°; C6-C10-O11-H30 60°; hydrogen bond O11-H···O2 2.27 Å | 3.01

### CO[C@H]1CC[C@@H](C(C)C)[C@H](O)C1

- 1: C1-O2-C3-C4 71°; C5-C6-C7-C8 -65°; C6-C10-O11-H30 -178°; O2 on C3 axial; C7 on C6 equatorial; O11 on C10 equatorial | 0.00
- 2: C1-O2-C3-C4 72°; C5-C6-C7-C8 82°; C6-C10-O11-H30 -178°; O2 on C3 axial; C7 on C6 equatorial; O11 on C10 equatorial | 0.86
- 3: C1-O2-C3-C4 168°; C5-C6-C7-C8 82°; C6-C10-O11-H30 69°; O2 on C3 axial; C7 on C6 equatorial; O11 on C10 equatorial | 1.77
- 4: C1-O2-C3-C4 173°; C5-C6-C7-C8 -157°; C6-C10-O11-H30 -68°; O2 on C3 axial; C7 on C6 equatorial; O11 on C10 equatorial | 2.78
- 5: C1-O2-C3-C4 80°; C5-C6-C7-C8 -163°; C6-C10-O11-H30 57° | 5.47